Geometry, computed (isolated molecules, Å, at the energy minimum):

C=C[C@@H](C)C[C@@H](C=C)B(O)O, C8H15BO2

Rotational constants (GHz): 1.435, 0.674, 0.550

26
C=C[C@@H](C)C[C@@H](C=C)B(O)O
C 1.710 1.100 -0.616
C 0.378 1.145 -2.713
H 1.060 0.445 -3.199
H -0.288 0.624 2.954
H 0.620 -0.633 1.079
B -0.673 -2.337 0.869
O -0.245 -3.292 -0.002
H 0.712 2.156 -2.942
C -1.215 0.694 2.397
H 3.008 2.070 0.735
O -1.344 -2.735 1.988
C -0.341 -0.813 0.579
H -0.472 -4.173 0.303
H 0.519 -1.243 -1.350
C 0.347 0.900 -1.207
H 1.239 2.607 0.776
H -2.300 0.194 0.686
C -1.359 0.081 1.220
C -0.167 -0.513 -0.913
H -1.125 -0.650 -1.424
H -0.331 1.622 -0.743
H -1.616 -1.982 2.520
H -2.008 1.293 2.822
C 2.003 1.971 0.349
H 2.498 0.469 -1.021
H -0.612 1.002 -3.148

C=C[C@@H](C)C[C@H](C=C)B(O)O, C8H15BO2

Rotational constants (GHz): 1.267, 0.828, 0.697

26
C=C[C@@H](C)C[C@H](C=C)B(O)O
H 0.589 -1.750 -1.503
C 1.348 -0.603 0.214
H -1.718 -0.058 -3.024
H -0.925 -3.210 -0.283
H 1.635 1.514 0.209
O -2.774 0.302 -0.925
H -0.525 2.277 -0.434
H -2.989 0.536 -0.019
C -0.472 1.214 -0.161
H 3.121 -1.847 0.388
C 0.500 -1.661 -0.424
C 2.828 -0.887 -0.036
C -0.337 -2.464 0.231
H -0.453 -2.396 1.306
C -0.988 1.096 1.241
H 3.035 -0.913 -1.108
B -1.459 0.534 -1.203
C -1.631 2.062 1.900
C 1.000 0.794 -0.313
O -1.013 0.277 -2.466
H -2.014 1.905 2.899
H 1.266 0.843 -1.372
H -1.777 3.041 1.460
H 1.172 -0.631 1.292
H -0.869 0.133 1.727
H 3.450 -0.110 0.408